Geometry, computed (gas phase, Å, at the energy minimum)

20
C6H7F2NO4
O -0.1738 0.8452 4.3763
C -0.9840 -0.5949 -1.5069
H -1.0767 -0.3583 -4.2014
O 1.9695 0.9734 3.7333
H 1.0323 -0.5850 1.8946
H 2.0536 1.2487 4.6552
H 0.2651 -1.8689 -2.6444
C -0.1115 -0.1069 -3.7700
H 0.7913 1.0698 1.4304
F -0.0667 1.2383 -3.5860
O -2.1363 -0.5999 -1.8134
F 0.8638 -0.4222 -4.6598
H -1.7314 0.0970 2.6531
C -1.0210 0.0125 1.8416
O -0.4946 -0.4179 -0.2457
C 0.1663 -0.7991 -2.4611
C 0.6645 0.7270 3.5237
H 1.1003 -0.4270 -2.0478
N -1.5324 -0.3266 0.7252
C 0.4217 0.2947 2.1030

Structure: O=C(O)C/C=N\OC(=O)CC(F)F

27
C9H13NO4
C 2.2662 1.9290 -3.3177
H 5.3098 2.1530 -4.2080
C -2.3733 -2.5566 3.0734
C -2.5599 -1.0231 3.0587
H -1.9997 -3.0136 3.9861
N 0.7845 0.8538 -1.8176
H -3.5522 -0.6191 3.2478
H -0.3060 0.2325 1.8349
H -2.8701 -1.1477 0.9071
H 1.7985 2.5479 -1.2151
H -1.6971 1.0692 1.1856
H 1.9138 2.8149 -3.8512
C -2.0410 -1.0245 1.6042
H -1.4160 -3.1378 1.0909
C -0.6313 -0.0763 -0.2344
C -1.3968 -2.3991 1.8869
H 2.0289 1.0666 -3.9374
H -1.8437 -0.5362 3.7223
O 4.3644 2.0527 -4.3759
C -1.1593 0.1183 1.1628
H -0.3705 -2.2756 2.2373
O -0.9126 -0.9590 -0.9863
C 3.7592 2.0592 -3.1746
O 4.3545 2.1721 -2.1369
H -3.2854 -3.0661 2.7671
C 1.5941 1.8192 -1.9927
O 0.2411 0.9462 -0.5173

Structure: O=C(O)C/C=N/OC(=O)CC1CCC1